Geometry (calculated, isolated molecules, Å, at the energy minimum)

21
C9H7N5
N -0.482 0.007 -0.075
H -0.923 -0.361 -2.543
C -2.336 1.076 1.609
C 2.423 -0.688 -3.005
C -2.038 0.261 4.047
H 2.214 -0.139 0.345
C -1.176 0.389 1.995
C 1.912 -0.279 -0.682
N -0.094 0.128 1.110
C 0.556 -0.228 -1.014
H 3.892 -0.545 -1.443
H -1.955 -0.061 5.075
C 0.134 -0.407 -2.328
C 2.840 -0.507 -1.685
H 3.155 -0.867 -3.779
N -1.005 -0.009 3.238
C 1.072 -0.639 -3.326
N -3.162 0.890 3.732
H -2.472 1.436 0.601
H 0.751 -0.779 -4.348
N -3.306 1.321 2.474

Structure: c1ccc(/N=N/c2cnncn2)cc1

19
C9H9N
C 1.188 3.003 2.651
H 2.692 -1.556 -0.405
C -0.448 -0.281 -0.575
C -1.765 -0.495 -1.277
H -1.128 1.422 0.541
C -0.294 0.768 0.322
H -1.687 -0.124 -2.301
C 2.011 0.152 0.690
C 0.931 0.996 0.958
C 0.638 -1.120 -0.831
C 1.072 2.083 1.879
H -2.938 -2.052 -1.892
N -2.093 -1.916 -1.353
H -2.528 0.111 -0.776
H 1.294 3.814 3.327
H 2.956 0.325 1.185
H -2.270 -2.282 -0.426
H 0.511 -1.946 -1.516
C 1.857 -0.902 -0.202

Structure: C#Cc1cccc(CN)c1